Relaxed molecules: calculated positions (Å); atoms in the order of the SMILES, hydrogens last

atom	x (Å)	y (Å)	z (Å)
C1	3.493	3.074	-1.720
C2	3.414	2.048	-0.871
O3	2.321	1.315	-0.554
C4	1.122	1.695	-1.196
C5	0.001	0.821	-0.745
C6	0.118	-0.167	0.145
C7	-0.970	-1.035	0.612
C8	-0.751	-1.853	1.722
C9	-1.746	-2.682	2.223
C10	-2.985	-2.698	1.598
Cl11	-4.237	-3.728	2.205
C12	-3.232	-1.904	0.484
C13	-2.227	-1.083	-0.002
H14	4.451	3.549	-1.855
H15	2.654	3.452	-2.280
H16	4.275	1.690	-0.325
H17	1.246	1.622	-2.282
H18	0.898	2.743	-0.965
H19	-0.957	1.054	-1.196
H20	1.090	-0.347	0.586
H21	0.217	-1.837	2.205
H22	-1.569	-3.308	3.084
H23	-4.199	-1.941	0.004
H24	-2.426	-0.481	-0.878

Bonds of each atom but hydrogen, with their lengths:
C1: C2 1.334, H14 1.078, H15 1.077
C2: C1 1.334, O3 1.354, H16 1.081
O3: C2 1.354, C4 1.412
C4: O3 1.412, C5 1.491, H17 1.095, H18 1.096
C5: C4 1.491, C6 1.335, H19 1.084
C6: C5 1.335, C7 1.468, H20 1.082
C7: C6 1.468, C8 1.396, C13 1.400
C8: C7 1.396, C9 1.389, H21 1.082
C9: C8 1.389, C10 1.388, H22 1.079
C10: C9 1.388, Cl11 1.731, C12 1.390
Cl11: C10 1.731
C12: C10 1.390, C13 1.386, H23 1.080
C13: C7 1.400, C12 1.386, H24 1.081

Double bonds: C1=C2, C5=C6
Aromatic bonds: C7:C8, C7:C13, C8:C9, C9:C10, C10:C12, C12:C13

SMILES: C=COC/C=C/c1ccc(Cl)cc1


atom	x (Å)	y (Å)	z (Å)
C1	3.719	-0.563	0.563
C2	3.351	0.848	0.921
O3	3.973	1.516	1.716
C4	2.161	1.474	0.203
O5	1.238	0.536	-0.315
C6	0.428	-0.095	0.588
N7	0.439	0.032	1.849
C8	-0.531	-1.006	-0.114
C9	-1.867	-0.346	-0.518
C10	-1.629	0.881	-1.396
C11	-2.658	0.057	0.723
C12	-2.663	-1.382	-1.309
H13	2.961	-1.243	0.954
H14	3.736	-0.689	-0.520
H15	4.684	-0.802	0.995
H16	1.681	2.195	0.866
H17	2.548	2.010	-0.663
H18	1.131	0.694	2.189
H19	-0.043	-1.394	-1.010
H20	-0.745	-1.839	0.557
H21	-1.117	1.671	-0.848
H22	-1.025	0.631	-2.269
H23	-2.584	1.278	-1.743
H24	-2.862	-0.811	1.352
H25	-2.112	0.780	1.327
H26	-3.612	0.498	0.430
H27	-2.133	-1.673	-2.217
H28	-2.835	-2.279	-0.712
H29	-3.633	-0.977	-1.598

Bonds of each atom but hydrogen, with their lengths:
C1: C2 1.502, H13 1.091, H14 1.090, H15 1.084
C2: C1 1.502, O3 1.210, C4 1.524
O3: C2 1.210
C4: C2 1.524, O5 1.414, H16 1.091, H17 1.090
O5: C4 1.414, C6 1.367
C6: O5 1.367, N7 1.267, C8 1.497
N7: C6 1.267, H18 1.016
C8: C6 1.497, C9 1.544, H19 1.092, H20 1.091
C9: C8 1.544, C10 1.527, C11 1.526, C12 1.527
C10: C9 1.527, H21 1.089, H22 1.091, H23 1.091
C11: C9 1.526, H24 1.091, H25 1.089, H26 1.091
C12: C9 1.527, H27 1.091, H28 1.091, H29 1.090

Double bonds: C2=O3, C6=N7

SMILES: CC(=O)COC(=N)CC(C)(C)C